One bond to hydrogen stretched or pressed: calculated positions (Å) and forces (eV/Å, ±0.009); atoms in the order of the SMILES, hydrogens last

molecule                       bond    relaxed length (Å)  length (Å)  force on H, away from its neighbour (eV/Å)  energy above the relaxed shape (eV)
CC#C[C@H](C=O)/C=C/[C@@H]1CO1  C5–H16  1.104               1.015       3.444                                       0.139

CC#C[C@H](C=O)/C=C/[C@@H]1CO1

21
positions, forces
C 2.968 -2.222 1.045 -0.020 0.015 -0.003
C 1.812 -1.342 1.195 0.044 -0.035 -0.016
C 0.872 -0.598 1.322 -0.030 0.031 0.015
C -0.300 0.254 1.503 0.004 0.051 0.022
C -1.377 -0.537 2.245 0.786 2.906 1.089
O -1.969 -0.117 3.203 -0.115 0.133 0.209
C -0.912 0.737 0.210 -0.012 0.017 0.014
C -0.538 0.334 -1.002 -0.024 0.011 -0.015
C -1.174 0.824 -2.244 -0.008 -0.018 -0.005
C -1.008 2.210 -2.696 0.008 0.029 -0.014
O -2.229 1.771 -2.099 0.003 0.001 0.006
H 2.848 -3.119 1.649 0.001 -0.013 0.010
H 3.092 -2.524 0.008 -0.004 -0.002 -0.008
H 3.876 -1.715 1.364 0.009 0.004 0.008
H -0.056 1.112 2.131 0.010 0.009 0.000
H -1.573 -1.451 1.849 -0.683 -3.107 -1.319
H -1.733 1.437 0.310 0.009 -0.008 -0.006
H 0.270 -0.378 -1.115 0.022 -0.012 -0.002
H -1.359 0.075 -3.008 0.002 0.000 0.009
H -1.074 2.444 -3.751 0.003 -0.003 0.006
H -0.419 2.882 -2.084 -0.007 -0.012 0.000